Deprotonation enthalpies, calculated (gas phase, 298.15 K, machine-learned potential, ±0.5 kcal/mol):

CNC1CCSCC1C

ion formed	atom	deprotonation enthalpy (kcal/mol)
C[N-]C1CCSCC1C	N	384.0

CNC1CNC1S

ion formed	atom	deprotonation enthalpy (kcal/mol)
CNC1CNC1[S-]	S	346.4

CNC1CNCCCN1

ion formed	atom	deprotonation enthalpy (kcal/mol)
CNC1CNCCC[N-]1	N	381.1
C[N-]C1CNCCCN1	N	381.9
CNC1C[N-]CCCN1	N	385.6

CNC1CNCOC1N

ion formed	atom	deprotonation enthalpy (kcal/mol)
CNC1CNCOC1[NH-]	N	376.9
CNC1C[N-]COC1N	N	378.3
C[N-]C1CNCOC1N	N	379.7